Calculated bonds broken and formed (isolated molecules, 298.15 K, bond dissociation enthalpies in kcal/mol, machine-learned potential, ±0.6 kcal/mol)

CSc1ccc(-c2ccccc2)o1 + hydrogen peroxide, OO → phenol, Oc1ccccc1 + CSc1ccc(O)o1
Broken: C-C in CSc1ccc(-c2ccccc2)o1 127.2, O-O in hydrogen peroxide, OO 50.1
Formed: C-O in phenol, Oc1ccccc1 111.3, C-O in CSc1ccc(O)o1 116.8
ΔH = 177.3 - 228.1 = -50.8 kcal/mol

Clc1ccc2cc(Br)oc2c1 + hydrogen fluoride, F → Fc1cc2ccc(Cl)cc2o1 + hydrogen bromide, Br
Broken: C-Br in Clc1ccc2cc(Br)oc2c1 86.0, F-H in hydrogen fluoride, F 136.3
Formed: C-F in Fc1cc2ccc(Cl)cc2o1 131.3, Br-H in hydrogen bromide, Br 87.2
ΔH = 222.3 - 218.5 = 3.8 kcal/mol